**Computed enthalpies of isomers of C8H16N2O5S2 (isolated molecules, 298.15 K, machine-learned potential, ±0.7 kcal/mol)**

| isomer | enthalpy above the lowest of these (kcal/mol) |
| --- | --- |
| CS(=O)(=O)[C@H]1C[C@@H](NS(=O)(=O)[C@H]2CCO2)CN1 | 0.0 |
| NS(=O)(=O)[C@H]1CCS[C@H](C[C@@H](O)[N+](=O)[O-])CC1 | 16.2 |
| CO[C@]1(S)C[C@H]([C@H](C[N+](=O)[O-])[C@H](O)S)OCN1 | 36.2 |